**Calculated conformers of c1cncc(Oc2cccc3c2CCN3)c1 (isolated molecules, atoms numbered as in the SMILES, hydrogens last, machine-learned potential, ±0.4 kJ/mol)**

{"conformer": "1", "shape": "C4-C5-O6-C7 -161°; C5-O6-C7-C8 -120°", "relative_energy_kj_per_mol": 0.00}
{"conformer": "2", "shape": "C4-C5-O6-C7 15°; C5-O6-C7-C8 -111°", "relative_energy_kj_per_mol": 2.12}
{"conformer": "3", "shape": "C4-C5-O6-C7 152°; C5-O6-C7-C8 -48°", "relative_energy_kj_per_mol": 3.25}
{"conformer": "4", "shape": "C4-C5-O6-C7 -31°; C5-O6-C7-C8 -52°", "relative_energy_kj_per_mol": 3.94}